Bonds broken and formed, calculated (gas phase, 298.15 K, bond dissociation enthalpies in kJ/mol, machine-learned potential, ±1.9 kJ/mol)

CC(=O)NC(C)C#N + Br → CC(Br)C#N + CC(N)=O
Broken: C-N in CC(=O)NC(C)C#N 355.6, Br-H in Br 364.7
Formed: C-Br in CC(Br)C#N 242.1, N-H in CC(N)=O 466.9
ΔH = 720.3 - 709.0 = 11.3 kJ/mol

CSc1ccc(O)nn1 + S → CSc1ccc(S)nn1 + O
Broken: C-O in CSc1ccc(O)nn1 481.6, S-H in S 380.5
Formed: C-S in CSc1ccc(S)nn1 359.7, O-H in O 496.4
ΔH = 862.1 - 856.1 = 6.0 kJ/mol

[N-]=[N+]=CCF + C → CCF + C=[N+]=[N-]
Broken: C-C in [N-]=[N+]=CCF 373.3, C-H in C 438.0
Formed: C-C in CCF 388.2, C-H in C=[N+]=[N-] 411.5
ΔH = 811.3 - 799.7 = 11.6 kJ/mol

Cc1nccnn1 + F → CF + c1cnncn1
Broken: C-C in Cc1nccnn1 437.6, F-H in F 570.3
Formed: C-F in CF 461.5, C-H in c1cnncn1 461.4
ΔH = 1007.9 - 922.9 = 85.0 kJ/mol

ClCC1=NCCO1 + O → OCC1=NCCO1 + Cl
Broken: C-Cl in ClCC1=NCCO1 307.0, O-H in O 496.4
Formed: C-O in OCC1=NCCO1 362.6, Cl-H in Cl 431.1
ΔH = 803.4 - 793.7 = 9.7 kJ/mol